Calculated binding of pairs of molecules (gas phase, best geometry found, against the relaxed molecules far apart, machine-learned potential, ±0.004 eV)

| pair | binding energy (eV) | closest contact |
| --- | --- | --- |
| C[C@@H](Br)N=O with ethylene (C=C) | 0.107 | H···H 2.63 Å |

15
C[C@@H](Br)N=O and C=C, binding energy 0.107 eV
C 1.8287 -0.3376 0.1147
C 0.6990 -0.3622 1.1091
Br -0.2391 -2.0556 1.0694
N 1.2611 -0.2831 2.4925
O 0.7980 0.6351 3.1202
H 2.3418 0.6227 0.1772
H 1.4362 -0.4599 -0.8913
H 2.5376 -1.1350 0.3257
H -0.0416 0.4195 0.9654
C -2.1167 0.7610 -0.9129
C -1.4195 0.2279 -1.9140
H -2.4417 0.1595 -0.0748
H -2.3863 1.8076 -0.9063
H -1.0983 0.8219 -2.7580
H -1.1590 -0.8218 -1.9168